## Geometry, computed (gas phase, Å, at the energy minimum)

27
C9H13F3O2
C 2.02 0.33 -0.33
H -1.02 -0.48 2.02
C 1.95 -0.08 -1.80
C -3.32 -1.20 0.79
C -1.31 0.21 1.23
H 5.00 -0.03 1.40
H 3.17 -1.37 0.46
H -3.03 -1.90 1.57
H -1.45 -1.31 -0.26
F 3.03 0.35 -2.45
C -0.06 0.84 0.69
O 0.17 2.02 0.60
F 1.89 -1.41 -1.94
H 2.07 1.42 -0.30
H -1.91 1.01 1.67
H -3.16 1.20 -0.58
F 0.88 0.43 -2.39
C -2.52 0.41 -0.97
C -2.10 -0.53 0.16
H -3.98 -0.45 1.23
H -3.08 -0.13 -1.73
O 0.81 -0.12 0.26
H -1.66 0.88 -1.45
C 3.18 -0.29 0.38
H -3.89 -1.75 0.04
H 4.17 1.51 0.81
C 4.17 0.44 0.89
SMILES: C=C[C@H](OC(=O)CC(C)C)C(F)(F)F

28
C11H15NO
C -0.87 -0.96 -1.89
H 1.43 -2.39 1.78
H -1.18 1.97 -1.45
H -0.28 1.63 3.39
H -2.75 2.97 0.16
C -1.63 2.35 1.88
H -1.27 -1.24 -2.85
C -1.88 2.45 0.52
H -0.50 -3.01 0.42
C 0.10 -2.11 0.23
H 1.94 -3.01 0.37
C 1.11 0.62 -0.97
H -1.57 -0.48 -1.22
N 1.46 -2.22 0.78
C -0.99 1.88 -0.39
H 1.30 0.65 1.76
C -0.49 1.70 2.33
C 0.15 -1.86 -1.25
H -2.32 2.79 2.59
C 0.15 1.21 0.05
H 2.22 -0.60 0.05
O 2.35 0.26 -0.40
H 1.12 -0.62 -2.74
H -0.39 -1.28 0.74
C 0.57 -0.53 -1.81
H 0.47 -2.72 -1.83
C 0.40 1.13 1.41
H 1.34 1.43 -1.67
SMILES: NC[C@H]1C[C@H]1[C@H](O)c1ccccc1